**Computed bond strengths of COC(=O)CN(C)C=O (isolated molecules, 298.15 K, ±2 kJ/mol)**

bond  radicals formed                           bond dissociation enthalpy (kJ/mol)
C-C   CO[C]=O + [CH2]N(C)C=O                    359
C-H   COC(=O)[CH]N(C)C=O + hydrogen atom, [H]   363
C-N   [CH2]C(=O)OC + C[N]C=O                    372
C-O   methyl radical, [CH3] + CN(C=O)CC([O])=O  373
C-N   COC(=O)C[N]C=O + methyl radical, [CH3]    393
C-H   [CH2]N(C=O)CC(=O)OC + hydrogen atom, [H]  397
C-H   COC(=O)CN(C)[C]=O + hydrogen atom, [H]    398
C-N   C[N]CC(=O)OC + formyl radical, [CH]=O     402
C-H   [CH2]OC(=O)CN(C)C=O + hydrogen atom, [H]  418
C-O   methoxy radical, C[O] + CN(C=O)C[C]=O     421